## Bonds broken and formed, computed (gas phase, 298.15 K, bond dissociation enthalpies in kJ/mol, machine-learned potential, ±3 kJ/mol)

O=C(OCS)c1cccc(Cc2ccccc2)c1 + Cl -> O=C(OC(S)Cl)c1cccc(Cc2ccccc2)c1 + [H][H]: ΔH 78.4 kJ/mol
  broken: C-H in O=C(OCS)c1cccc(Cc2ccccc2)c1 404.0, Cl-H in Cl 431.1
  formed: C-Cl in O=C(OC(S)Cl)c1cccc(Cc2ccccc2)c1 321.3, H-H in [H][H] 435.4